Calculated conformers (gas phase, atoms numbered as in the SMILES, hydrogens last, machine-learned potential, ±0.4 kJ/mol)

**CC(C)C(C)(C)CCO**

| conformer | shape | ΔE (kJ/mol) |
| --- | --- | --- |
| 1 | C1-C2-C4-C5 -175°; C2-C4-C7-C8 -56°; C4-C7-C8-O9 -180°; C7-C8-O9-H27 58° | 0.00 |
| 2 | C1-C2-C4-C5 58°; C2-C4-C7-C8 56°; C4-C7-C8-O9 174°; C7-C8-O9-H27 60° | 0.34 |
| 3 | C1-C2-C4-C5 59°; C2-C4-C7-C8 -180°; C4-C7-C8-O9 -180°; C7-C8-O9-H27 -179° | 2.26 |
| 4 | C1-C2-C4-C5 -58°; C2-C4-C7-C8 -180°; C4-C7-C8-O9 178°; C7-C8-O9-H27 60° | 2.33 |
| 5 | C1-C2-C4-C5 177°; C2-C4-C7-C8 -61°; C4-C7-C8-O9 76°; C7-C8-O9-H27 64° | 4.04 |

**CC(C)C(C)(C)CS(C)(=O)=O**

| conformer | shape | ΔE (kJ/mol) |
| --- | --- | --- |
| 1 | C1-C2-C4-C5 -58°; C2-C4-C7-S8 57°; C4-C7-S8-C9 173° | 0.00 |
| 2 | C1-C2-C4-C5 -176°; C2-C4-C7-S8 180°; C4-C7-S8-C9 180° | 2.30 |
| 3 | C1-C2-C4-C5 65°; C2-C4-C7-S8 -161°; C4-C7-S8-C9 -167° | 2.52 |
| 4 | C1-C2-C4-C5 -51°; C2-C4-C7-S8 -169°; C4-C7-S8-C9 84° | 2.87 |
| 5 | C1-C2-C4-C5 54°; C2-C4-C7-S8 -56°; C4-C7-S8-C9 89° | 3.50 |

**CC(C)CC(C)(C)C(=O)O**

| conformer | shape | ΔE (kJ/mol) |
| --- | --- | --- |
| 1 | C1-C2-C4-C5 -61°; C2-C4-C5-C6 -50°; C4-C5-C8-O9 -133°; C5-C8-O10-H26 177° | 0.00 |
| 2 | C1-C2-C4-C5 59°; C2-C4-C5-C6 169°; C4-C5-C8-O9 -42°; C5-C8-O10-H26 176° | 1.44 |
| 3 | C1-C2-C4-C5 97°; C2-C4-C5-C6 -61°; C4-C5-C8-O9 -127°; C5-C8-O10-H26 179° | 4.68 |
| 4 | C1-C2-C4-C5 138°; C2-C4-C5-C6 179°; C4-C5-C8-O9 -18°; C5-C8-O10-H26 177° | 5.54 |
| 5 | C1-C2-C4-C5 -141°; C2-C4-C5-C6 68°; C4-C5-C8-O9 -1°; C5-C8-O10-H26 180° | 10.89 |

**CC(C)CC(C)(C)C(C)(C)C**

| conformer | shape | ΔE (kJ/mol) |
| --- | --- | --- |
| 1 | C1-C2-C4-C5 94°; C2-C4-C5-C6 -47°; C4-C5-C8-C9 -165° | 0.00 |
| 2 | C1-C2-C4-C5 171°; C2-C4-C5-C6 -34°; C4-C5-C8-C9 -167° | 2.12 |
| 3 | C1-C2-C4-C5 143°; C2-C4-C5-C6 40°; C4-C5-C8-C9 170° | 6.74 |
| 4 | C1-C2-C4-C5 160°; C2-C4-C5-C6 -119°; C4-C5-C8-C9 -177° | 15.56 |

**CC(C)CC(C)(C)C=O**

| conformer | shape | ΔE (kJ/mol) |
| --- | --- | --- |
| 1 | C1-C2-C4-C5 -61°; C2-C4-C5-C6 -170°; C4-C5-C8-O9 -134° | 0.00 |
| 2 | C1-C2-C4-C5 -178°; C2-C4-C5-C6 44°; C4-C5-C8-O9 -29° | 4.05 |
| 3 | C1-C2-C4-C5 -94°; C2-C4-C5-C6 -67°; C4-C5-C8-O9 1° | 9.36 |
| 4 | C1-C2-C4-C5 -79°; C2-C4-C5-C6 174°; C4-C5-C8-O9 135° | 12.10 |
| 5 | C1-C2-C4-C5 -64°; C2-C4-C5-C6 -157°; C4-C5-C8-O9 -100° | 12.95 |

**CC(C)CC(C)(C)CO**

| conformer | shape | ΔE (kJ/mol) |
| --- | --- | --- |
| 1 | C1-C2-C4-C5 95°; C2-C4-C5-C6 -55°; C4-C5-C8-O9 55°; C5-C8-O9-H27 70° | 0.00 |
| 2 | C1-C2-C4-C5 -141°; C2-C4-C5-C6 67°; C4-C5-C8-O9 -177°; C5-C8-O9-H27 -73° | 1.11 |
| 3 | C1-C2-C4-C5 -142°; C2-C4-C5-C6 67°; C4-C5-C8-O9 -60°; C5-C8-O9-H27 -180° | 1.83 |
| 4 | C1-C2-C4-C5 -63°; C2-C4-C5-C6 84°; C4-C5-C8-O9 -59°; C5-C8-O9-H27 69° | 1.99 |
| 5 | C1-C2-C4-C5 174°; C2-C4-C5-C6 82°; C4-C5-C8-O9 -177°; C5-C8-O9-H27 178° | 2.77 |